Conformers, calculated (isolated molecules, atoms numbered as in the SMILES, hydrogens last, ±0.1 kcal/mol)

**C1CC[C@@H]2CCSC[C@@H]2CNC1**

| conformer | shape | energy above the lowest (kcal/mol) |
| --- | --- | --- |
| 1 | C3 on C4 equatorial; C10 on C9 axial | 0.00 |
| 2 | differs in other angles | 2.30 |
| 3 | differs in other angles | 2.64 |
| 4 | differs in other angles | 3.49 |
| 5 | differs in other angles | 3.74 |

**C1CC[C@@H]2CCSC[C@H]2CNC1**

| conformer | shape | energy above the lowest (kcal/mol) |
| --- | --- | --- |
| 1 | C3 on C4 equatorial; C10 on C9 equatorial | 0.00 |
| 2 | C3 on C4 equatorial; C10 on C9 equatorial | 1.60 |
| 3 | differs in other angles | 4.46 |
| 4 | differs in other angles | 4.62 |
| 5 | differs in other angles | 6.41 |

**COC(=O)c1ccc(OC)[nH]1**

| conformer | shape | energy above the lowest (kcal/mol) |
| --- | --- | --- |
| 1 | C1-O2-C3-O4 0°; O2-C3-C5-C6 0°; C7-C8-O9-C10 0° | 0.00 |
| 2 | C1-O2-C3-O4 0°; O2-C3-C5-C6 0°; C7-C8-O9-C10 0° | 1.07 |
| 3 | C1-O2-C3-O4 0°; O2-C3-C5-C6 180°; C7-C8-O9-C10 0° | 1.13 |
| 4 | C1-O2-C3-O4 0°; O2-C3-C5-C6 0°; C7-C8-O9-C10 180° | 2.72 |
| 5 | C1-O2-C3-O4 0°; O2-C3-C5-C6 -180°; C7-C8-O9-C10 -180° | 4.24 |

**CCC(C)(C)[N+](=O)[O-]**

| conformer | shape | energy above the lowest (kcal/mol) |
| --- | --- | --- |
| 1 | C1-C2-C3-C4 60°; C2-C3-N6-O7 123° | 0.00 |
| 2 | C1-C2-C3-C4 -61°; C2-C3-N6-O7 111° | 0.97 |
| 3 | C1-C2-C3-C4 -64°; C2-C3-N6-O7 89° | 1.00 |

**COC/C=C/C=C\C(F)F**

| conformer | shape | energy above the lowest (kcal/mol) |
| --- | --- | --- |
| 1 | C1-O2-C3-C4 180°; O2-C3-C4-C5 0°; C4-C5-C6-C7 -180°; C6-C7-C8-F9 122° | 0.00 |
| 2 | C1-O2-C3-C4 70°; O2-C3-C4-C5 -123°; C4-C5-C6-C7 180°; C6-C7-C8-F9 122° | 0.70 |
| 3 | C1-O2-C3-C4 -82°; O2-C3-C4-C5 -10°; C4-C5-C6-C7 -180°; C6-C7-C8-F9 119° | 0.82 |
| 4 | C1-O2-C3-C4 177°; O2-C3-C4-C5 125°; C4-C5-C6-C7 180°; C6-C7-C8-F9 118° | 0.88 |

**COC/C=C\C=C/C(F)F**

| conformer | shape | energy above the lowest (kcal/mol) |
| --- | --- | --- |
| 1 | C1-O2-C3-C4 -178°; O2-C3-C4-C5 -113°; C4-C5-C6-C7 55°; C6-C7-C8-F9 -118° | 0.00 |
| 2 | C1-O2-C3-C4 -73°; O2-C3-C4-C5 122°; C4-C5-C6-C7 178°; C6-C7-C8-F9 -122° | 0.02 |
| 3 | C1-O2-C3-C4 -179°; O2-C3-C4-C5 164°; C4-C5-C6-C7 -180°; C6-C7-C8-F9 -118° | 0.14 |
| 4 | C1-O2-C3-C4 68°; O2-C3-C4-C5 41°; C4-C5-C6-C7 -179°; C6-C7-C8-F9 -118° | 0.57 |
| 5 | C1-O2-C3-C4 178°; O2-C3-C4-C5 136°; C4-C5-C6-C7 55°; C6-C7-C8-F9 -117° | 1.01 |